Distorted molecules: computed positions (Å), displacements from the relaxed shape (Å), forces (kcal/mol/Å, ±0.2) and work on the way back, half of force times distance (kcal/mol); atoms in the order of the SMILES, hydrogens last

CC(C)C(=O)CC(=O)[SiH3]

atom x y z dx dy dz Fx Fy Fz work
C1 -2.252 -0.722 -1.302 -0.007 -0.042 0.032 115.8 147.5 -162.9 6.1
C2 -0.773 -0.868 -1.017 -0.013 -0.003 0.062 -8.5 13.7 -13.4 0.4
C3 0.070 -0.236 -2.105 -0.019 -0.147 -0.012 86.3 153.0 144.2 12.9
C4 -0.371 -0.556 0.392 -0.003 -0.157 0.089 -109.0 135.4 9.5 10.0
O5 -1.218 0.343 1.005 -0.147 0.021 0.024 115.7 -116.0 -44.7 10.3
C6 1.011 -0.958 0.870 0.009 -0.159 0.053 -32.8 224.7 -180.6 22.8
C7 1.644 0.358 1.175 -0.128 -0.095 -0.047 -30.3 22.8 82.1 1.1
O8 2.691 0.720 0.760 -0.150 0.018 0.061 65.9 1.6 -54.3 6.6
Si9 1.115 1.632 2.514 0.065 -0.038 -0.017 -91.8 14.9 -40.5 2.9
H10 -2.612 -1.127 -2.284 -0.117 -0.122 0.059 23.5 16.0 8.3 2.1
H11 -2.777 -1.184 -0.730 0.067 0.067 -0.103 -138.7 -120.4 172.6 17.6
H12 -2.479 0.385 -1.215 0.040 0.017 0.014 -1.2 -31.3 -7.0 0.3
H13 -0.476 -1.833 -1.129 0.015 0.091 0.018 9.6 -81.5 -5.1 3.7
H14 1.258 -0.198 -1.903 0.101 -0.013 -0.004 -62.4 -13.0 -11.9 3.0
H15 -0.161 0.965 -2.151 0.009 -0.004 -0.087 10.5 -57.1 12.1 0.4
H16 -0.145 -0.433 -3.018 -0.037 0.025 0.081 -30.4 -56.1 -132.5 5.5
H17 1.588 -1.349 0.183 0.004 0.014 0.091 55.7 -61.9 -81.2 4.0
H18 0.814 -1.420 1.586 -0.025 -0.014 -0.125 -46.0 -171.3 265.6 14.8
H19 0.278 1.021 3.535 0.016 0.073 -0.009 -5.2 -5.6 7.4 0.3
H20 0.177 2.760 1.790 -0.067 0.061 -0.067 31.3 -30.9 19.9 2.7
H21 2.166 2.246 3.174 -0.065 -0.046 0.018 42.2 15.6 12.4 1.6

Sum of the work: 129.1 kcal/mol. Energy above the relaxed shape: 122.2 kcal/mol

NCC(=O)C(=O)CC(N)=O

atom x y z dx dy dz Fx Fy Fz work
N1 -2.854 1.345 1.072 -0.059 -0.022 -0.022 23.3 -28.9 -19.1 0.2
C2 -1.664 1.499 0.192 0.013 0.007 0.003 -9.9 -3.1 14.8 0.1
C3 -0.381 0.800 0.541 0.029 0.001 -0.086 -61.1 -34.7 165.6 8.0
O4 -0.318 0.173 1.705 -0.031 -0.018 0.037 10.7 50.8 -115.7 2.8
C5 0.781 0.948 -0.271 -0.020 0.022 0.025 82.9 64.7 -100.3 1.4
O6 1.044 1.989 -0.993 0.049 0.048 -0.073 -33.4 -82.5 70.0 5.4
C7 1.709 -0.247 -0.336 -0.018 0.019 -0.016 26.4 23.9 73.5 0.6
C8 0.975 -1.406 -0.738 0.041 0.061 0.061 -97.1 -91.1 -67.1 6.8
N9 1.616 -2.619 -0.775 0.023 0.028 0.014 -66.0 18.2 -28.7 0.7
O10 -0.214 -1.401 -1.196 -0.002 -0.051 -0.005 61.4 23.5 33.5 0.7
H11 -3.016 0.340 1.272 -0.004 -0.048 0.039 3.0 14.9 -17.5 0.7
H12 -2.540 1.613 1.968 -0.001 -0.108 -0.038 5.9 19.9 31.3 1.7
H13 -1.881 1.081 -0.745 0.055 -0.002 0.045 -15.3 -8.3 -36.9 1.2
H14 -1.453 2.551 0.016 -0.016 0.008 -0.001 0.1 2.1 1.6 0.0
H15 2.539 -0.094 -1.005 -0.021 -0.034 -0.015 6.4 7.9 -3.1 0.2
H16 2.109 -0.495 0.742 0.003 -0.045 0.055 -12.6 17.0 -42.9 1.6
H17 1.084 -3.447 -1.037 -0.006 0.028 0.014 3.7 17.3 3.4 -0.3
H18 2.435 -2.745 -0.329 -0.065 -0.008 0.042 71.6 -11.5 37.7 1.5

Sum of the work: 33.2 kcal/mol. Energy above the relaxed shape: 34.4 kcal/mol

NC/C(O)=C/C(=O)CCF

atom x y z dx dy dz Fx Fy Fz work
N1 1.854 0.014 3.175 -0.016 -0.006 0.005 32.4 -7.4 -23.8 0.3
C2 2.233 -0.015 1.731 0.019 -0.046 -0.023 -39.8 64.4 39.8 2.3
C3 1.115 0.482 0.860 0.006 -0.027 0.002 -10.8 8.2 -4.1 0.1
O4 0.709 1.732 1.149 0.017 -0.001 0.006 10.4 -15.9 -1.4 -0.1
C5 0.528 -0.261 -0.121 -0.033 -0.022 0.019 -5.8 24.1 -7.0 0.2
C6 -0.527 0.305 -0.984 -0.013 0.018 -0.042 31.2 -43.7 29.0 1.2
O7 -0.957 1.418 -0.784 0.024 0.000 -0.030 -16.9 37.1 -1.6 0.2
C8 -1.082 -0.555 -2.075 -0.005 0.004 -0.011 14.2 -0.6 -21.1 -0.1
C9 -2.560 -0.545 -2.095 0.025 -0.020 -0.010 -36.8 15.9 4.6 0.6
F10 -3.126 -1.170 -0.984 -0.058 0.020 -0.019 12.1 -6.8 4.5 0.5
H11 1.088 -0.594 3.331 0.016 -0.012 0.005 -18.5 -9.4 4.7 0.1
H12 1.621 0.940 3.467 0.029 -0.009 0.010 -6.0 9.5 0.2 0.1
H13 3.048 0.679 1.618 -0.022 -0.014 0.002 11.5 2.2 -2.8 0.1
H14 2.508 -0.963 1.465 -0.006 0.006 0.017 17.2 -53.4 -15.2 0.3
H15 -0.009 1.926 0.505 0.037 0.001 -0.001 -2.3 1.8 0.0 0.0
H16 0.925 -1.225 -0.309 -0.007 0.010 0.011 3.0 -17.3 -4.5 0.1
H17 -0.753 -1.587 -2.016 -0.028 0.000 -0.023 8.4 -0.7 1.9 0.1
H18 -0.702 -0.115 -3.032 0.003 0.024 -0.030 -8.8 -9.7 13.3 0.3
H19 -2.945 0.471 -2.033 0.005 -0.027 0.016 2.8 2.8 -7.8 0.1
H20 -2.984 -1.054 -2.948 -0.007 -0.020 0.016 2.6 -1.2 -8.7 0.1

Sum of the work: 6.8 kcal/mol. Energy above the relaxed shape: 6.7 kcal/mol

CP(C)COC[SiH3]

atom x y z dx dy dz Fx Fy Fz work
C1 2.038 -1.021 1.082 -0.019 -0.007 0.000 40.4 26.5 -5.1 0.5
P2 1.228 0.465 1.833 -0.003 0.029 -0.011 5.5 -15.1 -2.3 0.2
C3 1.726 1.743 0.629 0.004 0.002 -0.021 -5.4 5.8 11.5 0.1
C4 -0.492 0.126 1.280 -0.001 -0.012 0.018 18.1 36.5 -35.0 0.5
O5 -0.579 -0.077 -0.160 -0.018 0.012 -0.027 21.9 1.8 35.7 0.7
C6 -1.887 -0.303 -0.562 0.005 0.014 0.010 -30.3 -8.9 8.1 0.1
Si7 -1.851 -0.612 -2.392 0.000 -0.008 0.038 8.2 2.3 -22.7 0.4
H8 1.808 -1.129 0.025 -0.018 -0.030 0.004 -2.2 1.4 -1.2 0.0
H9 1.730 -1.894 1.602 -0.010 0.029 0.009 -4.7 -18.7 11.6 0.2
H10 3.173 -0.916 1.182 0.039 0.000 -0.030 -34.8 -3.9 -0.8 0.7
H11 1.188 2.657 0.896 0.006 -0.002 0.020 2.0 -0.6 -4.2 0.0
H12 2.786 1.934 0.779 -0.001 -0.008 0.017 1.3 0.2 -4.3 0.0
H13 1.497 1.456 -0.387 -0.017 0.011 -0.010 1.7 -0.2 -5.7 0.0
H14 -0.851 -0.702 1.827 0.041 0.024 0.019 -14.6 -25.9 10.8 0.5
H15 -1.063 1.025 1.543 0.036 0.016 0.008 -5.0 -4.1 -0.3 0.1
H16 -2.529 0.579 -0.328 0.001 0.036 0.001 3.3 -11.9 -1.2 0.2
H17 -2.322 -1.205 -0.048 0.003 -0.019 0.010 4.1 16.8 -5.9 0.2
H18 -3.217 -0.852 -2.898 0.016 -0.014 0.000 -1.2 0.0 1.3 0.0
H19 -1.008 -1.800 -2.734 0.015 -0.016 0.005 -4.4 6.8 4.2 0.1
H20 -1.290 0.592 -3.098 0.007 0.012 0.013 -3.8 -8.8 5.5 0.0

Sum of the work: 4.6 kcal/mol. Energy above the relaxed shape: 4.7 kcal/mol

C=C(C)[C@@H]1CN1C#N

atom x y z dx dy dz Fx Fy Fz work
C1 -1.775 -0.255 -0.658 0.000 0.000 0.000 0.0 -0.4 0.5 0.0
C2 -0.586 0.345 -0.652 0.000 0.000 0.000 -0.7 -1.7 -1.3 0.0
C3 -0.110 1.263 -1.738 0.000 0.000 0.000 0.6 0.1 0.6 0.0
C4 0.396 0.131 0.442 0.000 0.000 0.000 -61.0 -121.2 -56.8 0.0
C5 1.239 -1.090 0.495 0.000 0.000 0.000 -1.6 -1.4 -0.8 0.0
N6 0.094 -0.933 1.420 0.000 0.000 0.000 0.2 -1.6 -1.3 0.0
C7 0.416 -0.655 2.701 0.000 0.000 0.000 0.5 0.7 0.9 0.0
N8 0.649 -0.449 3.820 0.000 0.000 0.000 -0.2 -0.1 -0.2 0.0
H9 -2.072 -0.906 0.151 0.000 0.000 0.000 0.0 0.1 -0.3 0.0
H10 -2.465 -0.100 -1.475 0.000 0.000 0.000 -0.5 0.3 -0.3 0.0
H11 0.128 2.250 -1.337 0.000 0.000 0.000 -0.2 0.0 -0.1 0.0
H12 -0.867 1.378 -2.508 0.000 0.000 0.000 -0.3 0.1 -0.3 0.0
H13 0.800 0.878 -2.200 0.000 0.000 0.000 -0.1 -0.1 0.0 0.0
H14 0.793 0.916 0.809 -0.055 -0.107 -0.050 63.0 124.5 58.7 9.9
H15 1.079 -1.860 -0.246 0.000 0.000 0.000 0.2 0.5 0.6 0.0
H16 2.226 -1.019 0.928 0.000 0.000 0.000 -0.1 0.1 0.1 0.0

Sum of the work: 9.9 kcal/mol. Energy above the relaxed shape: 8.7 kcal/mol

C[C@@H]1CC[C@@H](C(F)(F)F)C1

atom x y z dx dy dz Fx Fy Fz work
C1 1.521 0.409 -2.027 0.000 0.000 0.000 -15.6 17.7 -57.8 0.0
C2 0.638 0.045 -0.947 -0.233 0.063 -0.222 177.8 -51.6 175.5 41.8
C3 -0.020 -1.252 -0.833 0.000 0.000 0.000 -48.4 -13.7 -32.4 0.0
C4 -0.790 -1.255 0.486 0.000 0.000 0.000 4.8 4.7 0.3 0.0
C5 -1.026 0.240 0.800 0.000 0.000 0.000 0.9 -2.3 -1.1 0.0
C6 -0.764 0.553 2.247 0.000 0.000 0.000 3.6 -0.3 1.6 0.0
F7 -1.518 -0.200 3.061 0.000 0.000 0.000 -0.7 0.0 -0.7 0.0
F8 0.515 0.338 2.591 0.000 0.000 0.000 -1.6 0.6 -0.2 0.0
F9 -1.033 1.834 2.537 0.000 0.000 0.000 -0.2 0.3 -0.7 0.0
C10 -0.087 1.024 -0.142 0.000 0.000 0.000 -50.3 27.2 -21.6 0.0
H11 2.173 -0.374 -2.415 0.000 0.000 0.000 -5.4 -2.7 6.8 0.0
H12 2.120 1.310 -1.895 0.000 0.000 0.000 -5.6 -2.0 7.0 0.0
H13 0.761 0.618 -2.782 0.000 0.000 0.000 10.3 9.3 -28.2 0.0
H14 1.647 -0.226 0.017 0.000 0.000 0.000 -46.5 11.7 -42.8 0.0
H15 0.540 -2.173 -0.997 0.000 0.000 0.000 6.5 9.2 -1.8 0.0
H16 -0.706 -1.126 -1.676 0.000 0.000 0.000 -20.7 -23.1 -4.3 0.0
H17 -0.173 -1.701 1.267 0.000 0.000 0.000 0.8 0.1 -0.8 0.0
H18 -1.721 -1.815 0.446 0.000 0.000 0.000 0.8 0.2 -1.2 0.0
H19 -2.066 0.516 0.631 0.000 0.000 0.000 0.8 -0.2 -0.3 0.0
H20 0.427 1.840 0.363 0.000 0.000 0.000 9.0 -6.5 -5.9 0.0
H21 -0.674 1.461 -0.951 0.000 0.000 0.000 -20.3 21.5 8.5 0.0

Sum of the work: 41.8 kcal/mol. Energy above the relaxed shape: 50.3 kcal/mol